# Conformers (calculated, isolated molecules, atoms numbered as in the SMILES, hydrogens last, machine-learned potential, ±0.1 kcal/mol)

## CC(=O)N/C=C/N(C)Cc1ccccc1

conformer	shape	ΔE (kcal/mol)
1	C1-C2-N4-C5 -178°; C2-N4-C5-C6 -179°; C5-C6-N7-C8 -6°; C6-N7-C9-C10 -158°; N7-C9-C10-C11 45°	0.00
2	C1-C2-N4-C5 180°; C2-N4-C5-C6 -178°; C5-C6-N7-C8 -6°; C6-N7-C9-C10 -58°; N7-C9-C10-C11 125°	0.10
3	C1-C2-N4-C5 -178°; C2-N4-C5-C6 -32°; C5-C6-N7-C8 -5°; C6-N7-C9-C10 75°; N7-C9-C10-C11 -74°	0.28
4	C1-C2-N4-C5 -179°; C2-N4-C5-C6 -178°; C5-C6-N7-C8 -4°; C6-N7-C9-C10 77°; N7-C9-C10-C11 101°	0.29
5	C1-C2-N4-C5 -179°; C2-N4-C5-C6 -23°; C5-C6-N7-C8 -5°; C6-N7-C9-C10 74°; N7-C9-C10-C11 100°	0.36

## C[C@@H](N)CC1CC1

conformer	shape	ΔE (kcal/mol)
1	C1-C2-N3-H12 -61°; C1-C2-C4-C5 176°; C2-C4-C5-C6 89°	0.00
2	C1-C2-N3-H12 -177°; C1-C2-C4-C5 66°; C2-C4-C5-C6 79°	0.73
3	C1-C2-N3-H12 -57°; C1-C2-C4-C5 171°; C2-C4-C5-C6 -157°	0.86
4	C1-C2-N3-H12 179°; C1-C2-C4-C5 63°; C2-C4-C5-C6 79°	1.05
5	C1-C2-N3-H12 -174°; C1-C2-C4-C5 -57°; C2-C4-C5-C6 93°	1.20

## C[C@@H](C/C=N/O)c1ccccc1N

conformer	shape	ΔE (kcal/mol)
1	C1-C2-C3-C4 -166°; C2-C3-C4-N5 14°; C4-N5-O6-H21 180°; C1-C2-C7-C8 -56°; C11-C12-N13-H26 -136°; hydrogen bond N13-H···N5 2.23 Å	0.00
2	C1-C2-C3-C4 -180°; C2-C3-C4-N5 104°; C4-N5-O6-H21 -177°; C1-C2-C7-C8 -39°; C11-C12-N13-H26 -17°	0.16
3	C1-C2-C3-C4 65°; C2-C3-C4-N5 -114°; C4-N5-O6-H21 179°; C1-C2-C7-C8 -21°; C11-C12-N13-H26 22°	0.78
4	C1-C2-C3-C4 65°; C2-C3-C4-N5 -117°; C4-N5-O6-H21 179°; C1-C2-C7-C8 -27°; C11-C12-N13-H26 -149°	1.25